# Computed geometry and vibrations (isolated molecules, Å, at the energy minimum)

## CO/C(CSC)=N\CC(F)F, C6H11F2NOS

Frequencies (harmonic, cm-1): 20, 49, 55, 88, 113, 124, 144, 171, 212, 234, 253, 302, 353, 362, 476, 504, 578, 613, 689, 728, 780, 819, 886, 906, 983, 1006, 1081, 1096, 1104, 1142, 1161, 1176, 1180, 1220, 1254, 1266, 1334, 1338, 1365, 1401, 1453, 1462, 1470, 1472, 1484, 1487, 1513, 1520, 1728, 3037, 3045, 3051, 3086, 3086, 3117, 3128, 3144, 3149, 3154, 3165
Zero-point energy: 4.731 eV
Entropy at 298.15 K (vibrations below 60 cm^-1 counted as 60): 481.9 J/(mol K)
Rotational constants (GHz): 1.436, 0.493, 0.397

22
C6H11F2NOS
C -2.474 0.971 1.004
O -1.087 1.071 0.689
C -0.576 0.335 -0.325
C -1.416 -0.697 -1.010
S -1.595 -2.199 -0.008
C 0.122 -2.738 0.035
N 0.639 0.467 -0.668
C 1.435 1.422 0.076
C 2.882 1.202 -0.268
F 3.640 2.169 0.317
F 3.305 0.011 0.229
H -2.748 -0.051 1.254
H -3.086 1.338 0.182
H -2.618 1.610 1.868
H -2.428 -0.349 -1.206
H -0.937 -0.944 -1.953
H 0.759 -1.992 0.501
H 0.136 -3.651 0.625
H 0.482 -2.950 -0.969
H 1.320 1.321 1.158
H 1.169 2.447 -0.193
H 3.078 1.207 -1.339

## N#CCC(=O)/C=C/CF, C6H6FNO

Frequencies (harmonic, cm-1): 34, 54, 92, 137, 174, 228, 257, 347, 362, 475, 555, 622, 674, 790, 900, 941, 957, 974, 994, 1054, 1130, 1156, 1228, 1277, 1300, 1309, 1341, 1424, 1455, 1498, 1696, 1762, 2300, 3046, 3059, 3090, 3139, 3169, 3203
Zero-point energy: 2.988 eV
Entropy at 298.15 K (vibrations below 60 cm^-1 counted as 60): 406.0 J/(mol K)
Rotational constants (GHz): 2.301, 0.931, 0.692

15
C6H6FNO
N -1.463 -3.092 -0.466
C -0.452 -2.703 -0.062
C 0.811 -2.180 0.449
C 0.738 -0.700 0.829
O 1.265 -0.324 1.851
C 0.054 0.205 -0.120
C -0.077 1.500 0.176
C -0.738 2.499 -0.701
F -1.144 1.933 -1.891
H 1.571 -2.292 -0.327
H 1.128 -2.742 1.323
H -0.341 -0.200 -1.041
H 0.316 1.864 1.119
H -1.617 2.917 -0.208
H -0.051 3.316 -0.930